# Conformers, calculated (isolated molecules, atoms numbered as in the SMILES, hydrogens last, ±0.1 kcal/mol)

## CS(=O)(=O)c1ccccc1NC(=O)c1cc(O)c[nH]1

conformer: shape | energy above the lowest (kcal/mol)
1: C1-S2-C5-C6 -102°; C9-C10-N11-C12 15°; C10-N11-C12-O13 3°; N11-C12-C14-C15 0°; C15-C16-O17-H29 3°; hydrogen bond N11-H···O3 1.90 Å | 0.00
2: C1-S2-C5-C6 102°; C9-C10-N11-C12 -17°; C10-N11-C12-O13 -1°; N11-C12-C14-C15 0°; C15-C16-O17-H29 -178°; hydrogen bond N11-H···O4 1.91 Å | 0.57
3: C1-S2-C5-C6 -100°; C9-C10-N11-C12 2°; C10-N11-C12-O13 11°; N11-C12-C14-C15 -173°; C15-C16-O17-H29 -3°; hydrogen bond N11-H···O3 1.84 Å | 3.84

## CS(=O)(=O)c1ccccc1NC(=O)n1ccnc1

1: C1-S2-C5-C6 101°; C9-C10-N11-C12 -16°; C10-N11-C12-O13 -4°; N11-C12-N14-C15 -2°; hydrogen bond N11-H···O3 1.87 Å | 0.00
2: C1-S2-C5-C6 -102°; C9-C10-N11-C12 20°; C10-N11-C12-O13 1°; N11-C12-N14-C15 0°; hydrogen bond N11-H···O3 1.88 Å | 0.01
3: C1-S2-C5-C6 -101°; C9-C10-N11-C12 18°; C10-N11-C12-O13 0°; N11-C12-N14-C15 180°; hydrogen bond N11-H···O4 1.87 Å | 0.37

## CS(=O)(=O)c1ccccc1NN

1: C1-S2-C5-C6 -105°; C9-C10-N11-N12 -15°; C10-N11-N12-H21 146°; hydrogen bond N11-H···O3 1.99 Å | 0.00
2: C1-S2-C5-C6 -106°; C9-C10-N11-N12 -16°; C10-N11-N12-H21 -41°; hydrogen bond N11-H···O3 2.02 Å | 0.39
3: C1-S2-C5-C6 115°; C9-C10-N11-N12 100°; C10-N11-N12-H21 81°; hydrogen bond N12-H···O3 2.04 Å | 4.51